# Conformers of NC[C@H]1CC[C@H]([SiH3])C1, calculated (isolated molecules, atoms numbered as in the SMILES, hydrogens last, ±0.4 kJ/mol)

{"conformer": "1", "shape": "H9-N1-C2-C3 -66°; N1-C2-C3-C4 64°", "relative_energy_kj_per_mol": 0.0}
{"conformer": "2", "shape": "H9-N1-C2-C3 -177°; N1-C2-C3-C4 177°", "relative_energy_kj_per_mol": 0.7}
{"conformer": "3", "shape": "H9-N1-C2-C3 58°; N1-C2-C3-C4 62°", "relative_energy_kj_per_mol": 0.7}
{"conformer": "4", "shape": "H9-N1-C2-C3 59°; N1-C2-C3-C4 179°", "relative_energy_kj_per_mol": 1.1}
{"conformer": "5", "shape": "H9-N1-C2-C3 67°; N1-C2-C3-C4 66°", "relative_energy_kj_per_mol": 1.9}